Electron affinities of radicals (computed, gas phase, 298.15 K, ±0.5 kcal/mol)

| radical | anion | electron affinity (kcal/mol) |
| --- | --- | --- |
| COC(C)[CH]S(C)(=O)=O | COC(C)[CH-]S(C)(=O)=O | 54.0 |
| [CH2]S(=O)(=O)CC(C)OC | [CH2-]S(=O)(=O)CC(C)OC | 52.5 |
| COCC(C)[N]C(C)=O | COCC(C)[N-]C(C)=O | 63.7 |
| [CH2]C(=O)NC(C)COC | [CH2-]C(=O)NC(C)COC | 35.9 |